**Calculated conformers of C1CCCC(C[C@@H]2C[C@H]3CNCO[C@H]3CS2)CCC1 (isolated molecules, atoms numbered as in the SMILES, hydrogens last, ±0.1 kcal/mol)**

{"conformer": "1", "shape": "C4-C5-C6-C7 -167°; C5-C6-C7-C8 180°", "delta_e_kcal_per_mol": 0.00}
{"conformer": "2", "shape": "C4-C5-C6-C7 -52°; C5-C6-C7-C8 -65°", "delta_e_kcal_per_mol": 1.16}
{"conformer": "3", "shape": "C4-C5-C6-C7 -145°; C5-C6-C7-C8 62°", "delta_e_kcal_per_mol": 2.33}
{"conformer": "4", "shape": "C4-C5-C6-C7 -62°; C5-C6-C7-C8 -152°", "delta_e_kcal_per_mol": 3.19}
{"conformer": "5", "shape": "C4-C5-C6-C7 49°; C5-C6-C7-C8 -178°", "delta_e_kcal_per_mol": 3.21}